# Deprotonation enthalpies, calculated (gas phase, 298.15 K, from a machine-learned potential, ±1.9 kJ/mol)

## CS(=O)(=O)C(F)CCF

ion formed: atom, deprotonation enthalpy (kJ/mol)
[CH2-]S(=O)(=O)C(F)CCF: C, 1494.2
CS(=O)(=O)[C-](F)CCF: C, 1517.4

## C=NCC(=O)OC

C=N[CH-]C(=O)OC: C, 1489.9